Vibrations, computed (gas phase, harmonic)

O=S(=O)(N[C@@]12CCN[C@H]1C[C@@H](F)N2)[C@H]1Cc2ncsc2C1, C12H17FN4O2S2:

Frequencies (harmonic, cm-1): 21, 34, 40, 66, 97, 109, 138, 150, 181, 196, 203, 222, 250, 256, 288, 311, 357, 392, 430, 434, 466, 497, 503, 529, 552, 560, 580, 588, 621, 630, 646, 654, 685, 709, 735, 770, 801, 813, 819, 852, 855, 866, 879, 908, 924, 940, 947, 969, 992, 999, 1007, 1019, 1058, 1085, 1091, 1098, 1133, 1166, 1172, 1176, 1182, 1201, 1203, 1204, 1221, 1237, 1248, 1250, 1283, 1288, 1295, 1302, 1314, 1318, 1340, 1352, 1374, 1384, 1394, 1409, 1411, 1424, 1436, 1438, 1457, 1492, 1493, 1500, 1508, 1532, 1574, 2980, 3047, 3051, 3056, 3084, 3090, 3100, 3105, 3110, 3116, 3126, 3148, 3152, 3230, 3523, 3558, 3578
Zero-point energy: 799.1 kJ/mol
Entropy at 298.15 K (vibrations below 60 cm^-1 counted as 60): 573.6 J/(mol K)
Rotational constants (GHz): 0.606, 0.152, 0.143

O=S(=O)(N[C@@]12CCN[C@@H]1CNCN2)c1ccccc1, C12H18N4O2S:

Frequencies (harmonic, cm-1): 29, 46, 56, 86, 115, 148, 180, 188, 220, 228, 250, 299, 320, 364, 372, 391, 408, 413, 424, 473, 501, 527, 557, 578, 600, 622, 628, 675, 687, 704, 728, 754, 767, 773, 836, 842, 860, 866, 925, 945, 947, 951, 979, 998, 1013, 1015, 1018, 1032, 1045, 1058, 1078, 1098, 1108, 1119, 1127, 1135, 1164, 1176, 1176, 1195, 1202, 1218, 1237, 1249, 1296, 1308, 1320, 1324, 1344, 1358, 1359, 1368, 1385, 1398, 1408, 1428, 1454, 1480, 1487, 1492, 1498, 1506, 1516, 1521, 1532, 1631, 1637, 2984, 3017, 3048, 3067, 3070, 3096, 3097, 3124, 3133, 3186, 3195, 3203, 3210, 3214, 3510, 3527, 3533, 3571
Zero-point energy: 816.8 kJ/mol
Entropy at 298.15 K (vibrations below 60 cm^-1 counted as 60): 531.4 J/(mol K)
Rotational constants (GHz): 0.629, 0.285, 0.243

O=S(=O)(N[C@@]12CCNCC[C@@H]1CC2)[C@@]12CCC[C@@H]1NCC2, C15H27N3O2S:

Frequencies (harmonic, cm-1): 28, 40, 51, 88, 94, 115, 152, 172, 176, 193, 203, 233, 262, 286, 303, 305, 314, 340, 359, 370, 384, 419, 422, 429, 453, 539, 556, 571, 584, 607, 616, 650, 667, 724, 770, 784, 798, 816, 836, 844, 852, 858, 876, 883, 896, 915, 919, 935, 942, 953, 955, 970, 976, 988, 1007, 1013, 1018, 1028, 1046, 1068, 1082, 1096, 1107, 1112, 1131, 1151, 1159, 1171, 1180, 1190, 1193, 1197, 1216, 1231, 1248, 1256, 1260, 1269, 1271, 1276, 1281, 1287, 1308, 1310, 1312, 1331, 1335, 1340, 1347, 1350, 1352, 1355, 1363, 1374, 1377, 1402, 1422, 1436, 1475, 1477, 1484, 1485, 1491, 1495, 1497, 1501, 1503, 1510, 1511, 1514, 1526, 2969, 2978, 3036, 3037, 3043, 3050, 3053, 3053, 3058, 3061, 3063, 3069, 3072, 3082, 3084, 3088, 3103, 3106, 3108, 3110, 3120, 3121, 3126, 3145, 3371, 3488, 3538
Zero-point energy: 1120.5 kJ/mol
Entropy at 298.15 K (vibrations below 60 cm^-1 counted as 60): 579.7 J/(mol K)
Rotational constants (GHz): 0.533, 0.210, 0.203

O=S(=O)(N[C@@]12CCNCC[C@@H]1CC2)[C@]12CCC[C@@H]1NCC2, C15H27N3O2S:

Frequencies (harmonic, cm-1): 29, 34, 68, 88, 108, 134, 144, 167, 172, 189, 226, 233, 247, 258, 293, 305, 313, 341, 361, 375, 383, 396, 423, 441, 469, 514, 549, 562, 612, 616, 653, 660, 687, 717, 728, 766, 782, 786, 796, 836, 842, 852, 861, 891, 897, 902, 918, 921, 939, 954, 970, 978, 990, 1004, 1011, 1014, 1016, 1019, 1046, 1068, 1096, 1100, 1112, 1142, 1150, 1156, 1168, 1175, 1187, 1190, 1196, 1197, 1225, 1231, 1248, 1249, 1259, 1271, 1274, 1275, 1279, 1283, 1287, 1300, 1310, 1312, 1327, 1337, 1339, 1347, 1352, 1360, 1368, 1374, 1402, 1414, 1421, 1434, 1477, 1485, 1486, 1493, 1495, 1497, 1501, 1503, 1503, 1512, 1514, 1522, 1526, 2956, 2968, 2977, 3037, 3051, 3055, 3055, 3057, 3058, 3061, 3068, 3071, 3079, 3082, 3083, 3089, 3106, 3114, 3114, 3120, 3125, 3132, 3138, 3144, 3380, 3521, 3536
Zero-point energy: 1120.9 kJ/mol
Entropy at 298.15 K (vibrations below 60 cm^-1 counted as 60): 577.9 J/(mol K)
Rotational constants (GHz): 0.586, 0.216, 0.188

O=S(=O)(N[C@@]12CCNCC[C@@H]1CC2)[C@]12CCC[C@H]1NCC2, C15H27N3O2S:

Frequencies (harmonic, cm-1): 24, 39, 48, 90, 92, 112, 123, 173, 186, 206, 218, 235, 255, 261, 285, 294, 325, 331, 352, 378, 402, 419, 426, 430, 434, 526, 542, 566, 570, 584, 599, 606, 650, 677, 717, 756, 769, 774, 819, 838, 844, 856, 867, 878, 884, 896, 918, 924, 936, 944, 953, 969, 973, 979, 988, 1027, 1031, 1038, 1048, 1058, 1078, 1097, 1105, 1117, 1131, 1137, 1161, 1170, 1180, 1195, 1197, 1205, 1217, 1226, 1248, 1250, 1260, 1272, 1277, 1284, 1287, 1308, 1315, 1316, 1329, 1331, 1335, 1347, 1353, 1357, 1367, 1372, 1379, 1386, 1395, 1407, 1411, 1431, 1469, 1474, 1477, 1481, 1486, 1489, 1490, 1493, 1497, 1510, 1512, 1513, 1519, 3006, 3013, 3033, 3036, 3037, 3041, 3051, 3059, 3061, 3066, 3068, 3073, 3074, 3078, 3082, 3084, 3089, 3105, 3110, 3112, 3116, 3117, 3124, 3138, 3487, 3513, 3515
Zero-point energy: 1119.0 kJ/mol
Entropy at 298.15 K (vibrations below 60 cm^-1 counted as 60): 583.8 J/(mol K)
Rotational constants (GHz): 0.649, 0.181, 0.175

O=S(=O)(N[C@@]12CCNCC[C@H]1CC2)[C@]12CCC[C@@H]1NCC2, C15H27N3O2S:

Frequencies (harmonic, cm-1): 35, 38, 55, 92, 116, 140, 157, 171, 189, 202, 221, 228, 248, 255, 293, 301, 332, 339, 374, 393, 396, 410, 443, 463, 482, 497, 524, 554, 562, 615, 652, 657, 680, 695, 724, 764, 768, 786, 789, 796, 843, 848, 858, 890, 901, 919, 926, 927, 937, 948, 964, 977, 989, 996, 1015, 1016, 1031, 1046, 1053, 1061, 1100, 1104, 1118, 1143, 1154, 1157, 1168, 1174, 1175, 1185, 1191, 1197, 1220, 1225, 1241, 1249, 1255, 1269, 1273, 1277, 1280, 1284, 1299, 1306, 1316, 1327, 1330, 1338, 1343, 1354, 1360, 1368, 1372, 1381, 1411, 1414, 1423, 1457, 1478, 1482, 1488, 1491, 1492, 1494, 1494, 1500, 1503, 1510, 1511, 1514, 1522, 2957, 2958, 2982, 3017, 3034, 3045, 3055, 3057, 3065, 3066, 3070, 3077, 3077, 3082, 3085, 3086, 3105, 3114, 3116, 3125, 3127, 3134, 3138, 3161, 3387, 3518, 3566
Zero-point energy: 1121.5 kJ/mol
Entropy at 298.15 K (vibrations below 60 cm^-1 counted as 60): 574.8 J/(mol K)
Rotational constants (GHz): 0.554, 0.225, 0.203